Computed positions (Å), a relaxed molecule. Atoms in the order of the SMILES, hydrogens last

C1: at (0.921, 1.911, 1.778)
Si2: at (0.510, 0.815, 0.321)
C3: at (1.981, -0.242, -0.124)
C4: at (-0.006, 1.881, -1.124)
C5: at (-0.901, -0.311, 0.829)
C6: at (-0.610, -1.621, 1.650)
C7: at (-0.997, -1.744, 0.434)
O8: at (-1.337, -2.611, -0.551)
C9: at (-1.656, -2.040, -1.742)
F10: at (-0.629, -1.372, -2.261)
F11: at (-2.674, -1.195, -1.637)
F12: at (-1.989, -3.012, -2.564)
H13: at (0.063, 2.520, 2.065)
H14: at (1.215, 1.319, 2.646)
H15: at (1.744, 2.587, 1.539)
H16: at (1.755, -0.907, -0.958)
H17: at (2.296, -0.859, 0.719)
H18: at (2.827, 0.382, -0.416)
H19: at (-0.175, 1.283, -2.019)
H20: at (-0.928, 2.420, -0.903)
H21: at (0.763, 2.620, -1.353)
H22: at (-1.852, 0.179, 1.060)
H23: at (-0.321, -2.006, 2.606)

Bonds of each atom but hydrogen, with their lengths:
C1: Si2 1.869, H13 1.091, H14 1.091, H15 1.092
Si2: C1 1.869, C3 1.865, C4 1.868, C5 1.875
C3: Si2 1.865, H16 1.090, H17 1.091, H18 1.091
C4: Si2 1.868, H19 1.090, H20 1.091, H21 1.091
C5: Si2 1.875, C6 1.573, C7 1.490, H22 1.094
C6: C5 1.573, C7 1.282, H23 1.070
C7: C5 1.490, C6 1.282, O8 1.356
O8: C7 1.356, C9 1.359
C9: O8 1.359, F10 1.331, F11 1.327, F12 1.316
F10: C9 1.331
F11: C9 1.327
F12: C9 1.316

Double bond: C6=C7

SMILES: C[Si](C)(C)[C@@H]1C=C1OC(F)(F)F